Electron affinities of radicals (computed, gas phase, 298.15 K, ±2 kJ/mol)

| radical | anion | electron affinity (kJ/mol) |
| --- | --- | --- |
| CC(O)C([O])O | CC(O)C([O-])O | 270.4 |
| CC(O)C([O])Oc1ccccc1 | CC(O)C([O-])Oc1ccccc1 | 312.3 |